Conformers, calculated (isolated molecules, atoms numbered as in the SMILES, hydrogens last, ±0.004 eV)

C=CCOC(C=C)C=C

conformer: shape, energy above the lowest (eV)
- 1: C1-C2-C3-O4 -125°; C2-C3-O4-C5 70°; C3-O4-C5-C6 71°; O4-C5-C6-C7 -123°; O4-C5-C8-C9 -2°, 0.000
- 2: C1-C2-C3-O4 -126°; C2-C3-O4-C5 -176°; C3-O4-C5-C6 -166°; O4-C5-C6-C7 -2°; O4-C5-C8-C9 -125°, 0.029
- 3: C1-C2-C3-O4 1°; C2-C3-O4-C5 178°; C3-O4-C5-C6 70°; O4-C5-C6-C7 -125°; O4-C5-C8-C9 -142°, 0.032
- 4: C1-C2-C3-O4 -4°; C2-C3-O4-C5 -83°; C3-O4-C5-C6 154°; O4-C5-C6-C7 -128°; O4-C5-C8-C9 -8°, 0.038
- 5: C1-C2-C3-O4 7°; C2-C3-O4-C5 81°; C3-O4-C5-C6 75°; O4-C5-C6-C7 -122°; O4-C5-C8-C9 -141°, 0.039

C=CCO[C@H](C=C)C=O

- 1: C1-C2-C3-O4 6°; C2-C3-O4-C5 81°; C3-O4-C5-C6 -161°; O4-C5-C6-C7 -2°; O4-C5-C8-O9 -154°, 0.000
- 2: C1-C2-C3-O4 119°; C2-C3-O4-C5 -73°; C3-O4-C5-C6 -159°; O4-C5-C6-C7 -3°; O4-C5-C8-O9 -157°, 0.005
- 3: C1-C2-C3-O4 2°; C2-C3-O4-C5 -175°; C3-O4-C5-C6 -168°; O4-C5-C6-C7 -3°; O4-C5-C8-O9 -153°, 0.007
- 4: C1-C2-C3-O4 -7°; C2-C3-O4-C5 -82°; C3-O4-C5-C6 -85°; O4-C5-C6-C7 -7°; O4-C5-C8-O9 -161°, 0.014
- 5: C1-C2-C3-O4 -124°; C2-C3-O4-C5 -174°; C3-O4-C5-C6 -168°; O4-C5-C6-C7 -4°; O4-C5-C8-O9 -151°, 0.017

19
C=CCO[C@H](C=C)C=O conformer 1, 0.000 eV
C 0.6467 -0.9595 2.1963
C -0.4385 -1.5352 1.6854
C -1.3131 -0.9163 0.6359
O -0.7971 0.2964 0.1211
C 0.1947 0.0882 -0.8569
C 1.0218 1.3267 -1.0266
C 0.7973 2.4638 -0.3731
C -0.4636 -0.2206 -2.1957
O 0.0627 -0.8623 -3.0685
H 1.2309 -1.4547 2.9573
H 0.9683 0.0189 1.8661
H -0.7506 -2.5143 2.0310
H -1.4845 -1.6367 -0.1735
H -2.2887 -0.6772 1.0601
H 0.8437 -0.7542 -0.5970
H 1.8239 1.2440 -1.7492
H 1.4238 3.3270 -0.5417
H -0.0079 2.5438 0.3415
H -1.4698 0.2224 -2.3127

19
C=CCO[C@H](C=C)C=O conformer 2, 0.005 eV
C 0.9843 -1.8269 -2.0634
C 1.4970 -0.9230 -1.2310
C 1.0294 0.4968 -1.1673
O 0.5131 0.8542 0.1100
C -0.7421 0.2867 0.3886
C -1.4336 1.0828 1.4580
C -0.8890 2.1246 2.0811
C -0.6184 -1.1386 0.9176
O -1.5043 -1.9507 0.8402
H 0.1836 -1.5684 -2.7443
H 1.3484 -2.8435 -2.0896
H 2.2912 -1.1986 -0.5466
H 1.8598 1.1811 -1.3336
H 0.2731 0.6767 -1.9382
H -1.3706 0.2517 -0.5089
H -2.4221 0.7262 1.7190
H -1.4348 2.6496 2.8508
H 0.1003 2.4710 1.8240
H 0.3347 -1.3516 1.4337

19
C=CCO[C@H](C=C)C=O conformer 3, 0.007 eV
C -0.3418 2.0871 -1.9704
C -1.3552 1.7987 -1.1589
C -1.3012 0.7924 -0.0588
O -0.0091 0.2285 0.0269
C 0.0555 -0.8033 0.9766
C 1.4852 -1.1680 1.2450
C 2.5220 -0.6177 0.6190
C -0.6382 -2.0506 0.4421
O -1.1407 -2.8917 1.1422
H 0.6104 1.5889 -1.8697
H -0.4511 2.8275 -2.7486
H -2.3070 2.3040 -1.2693
H -1.5628 1.2649 0.8962
H -2.0522 0.0118 -0.2412
H -0.4374 -0.5178 1.9136
H 1.6240 -1.9467 1.9843
H 2.3787 0.1581 -0.1177
H 3.5304 -0.9279 0.8488
H -0.6096 -2.1382 -0.6601

19
C=CCO[C@H](C=C)C=O conformer 4, 0.014 eV
C -2.7058 0.3265 0.1973
C -1.9940 -0.2362 1.1700
C -0.5280 -0.0151 1.3973
O 0.0902 0.7487 0.3787
C 0.4351 -0.0206 -0.7514
C 1.7738 -0.6975 -0.6232
C 2.6166 -0.4861 0.3843
C 0.4984 0.9382 -1.9267
O 0.4455 0.5792 -3.0747
H -3.7614 0.1263 0.0935
H -2.2488 1.0028 -0.5108
H -2.4736 -0.9053 1.8758
H -0.3797 0.5372 2.3262
H -0.0184 -0.9770 1.5109
H -0.3385 -0.7616 -0.9761
H 2.0328 -1.3608 -1.4393
H 3.5736 -0.9842 0.4203
H 2.3632 0.1878 1.1900
H 0.6191 1.9975 -1.6422

C=CCO[C@H](C=C)CC

- 1: C1-C2-C3-O4 -1°; C2-C3-O4-C5 178°; C3-O4-C5-C6 -72°; O4-C5-C6-C7 123°; O4-C5-C8-C9 -62°, 0.000
- 2: C1-C2-C3-O4 -2°; C2-C3-O4-C5 172°; C3-O4-C5-C6 -81°; O4-C5-C6-C7 -11°; O4-C5-C8-C9 -64°, 0.010
- 3: C1-C2-C3-O4 -126°; C2-C3-O4-C5 -176°; C3-O4-C5-C6 -70°; O4-C5-C6-C7 121°; O4-C5-C8-C9 -175°, 0.022
- 4: C1-C2-C3-O4 -128°; C2-C3-O4-C5 176°; C3-O4-C5-C6 -81°; O4-C5-C6-C7 -12°; O4-C5-C8-C9 -64°, 0.028
- 5: C1-C2-C3-O4 -1°; C2-C3-O4-C5 177°; C3-O4-C5-C6 -70°; O4-C5-C6-C7 127°; O4-C5-C8-C9 61°, 0.035

C=CCO[C@H](C=C)CCO

- 1: C1-C2-C3-O4 125°; C2-C3-O4-C5 -70°; C3-O4-C5-C6 -71°; O4-C5-C6-C7 121°; O4-C5-C8-C9 -58°; hydrogen bond O10-H···O4 1.98 Å, 0.000
- 2: C1-C2-C3-O4 -125°; C2-C3-O4-C5 -171°; C3-O4-C5-C6 -68°; O4-C5-C6-C7 123°; O4-C5-C8-C9 -56°; hydrogen bond O10-H···O4 1.98 Å, 0.029
- 3: C1-C2-C3-O4 -1°; C2-C3-O4-C5 -173°; C3-O4-C5-C6 -66°; O4-C5-C6-C7 127°; O4-C5-C8-C9 -45°, 0.080
- 4: C1-C2-C3-O4 125°; C2-C3-O4-C5 -69°; C3-O4-C5-C6 -68°; O4-C5-C6-C7 123°; O4-C5-C8-C9 -175°, 0.095
- 5: C1-C2-C3-O4 121°; C2-C3-O4-C5 167°; C3-O4-C5-C6 55°; O4-C5-C6-C7 -128°; O4-C5-C8-C9 -57°; hydrogen bond O10-H···O4 1.99 Å, 0.149